**Bond dissociation enthalpies of C#CC1(Oc2ccc(O)c(C)c2)CCNCC1Br (calculated, gas phase, 298.15 K, some bonds left out, machine-learned potential, ±0.7 kcal/mol)**

| bond | radicals formed | bond dissociation enthalpy (kcal/mol) |
| --- | --- | --- |
| C-O | C#C[C]1CCNCC1Br + Cc1cc([O])ccc1O | 46.6 |
| C-O | C#CC1([O])CCNCC1Br + Cc1c[c]ccc1O | 101.5 |
| C-O | C#CC1(Oc2cc[c]c(C)c2)CCNCC1Br + hydroxyl radical ([OH]) | 111.6 |
| C-C | C#CC1(Oc2c[c]c(O)cc2)CCNCC1Br + methyl radical ([CH3]) | 104.2 |
| C-Br | C#CC1(Oc2ccc(O)c(C)c2)[CH]CNCC1 + bromine atom ([Br]) | 72.6 |
| C-H | [C]#CC1(Oc2ccc(O)c(C)c2)CCNCC1Br + hydrogen atom ([H]) | 133.2 |
| C-H | C#CC1(Oc2[c]cc(O)c(C)c2)CCNCC1Br + hydrogen atom ([H]) | 113.0 |
| C-H | C#CC1(Oc2c[c]c(O)c(C)c2)CCNCC1Br + hydrogen atom ([H]) | 113.5 |
| O-H | C#CC1(Oc2ccc([O])c(C)c2)CCNCC1Br + hydrogen atom ([H]) | 83.2 |
| C-H | C#CC1(Oc2ccc(O)c([CH2])c2)CCNCC1Br + hydrogen atom ([H]) | 89.8 |
| C-H | C#CC1(Oc2[c]c(C)c(O)cc2)CCNCC1Br + hydrogen atom ([H]) | 112.7 |
| C-H | C#CC1(Oc2ccc(O)c(C)c2)[CH]CNCC1Br + hydrogen atom ([H]) | 100.9 |
| C-H | C#CC1(Oc2ccc(O)c(C)c2)C[CH]NCC1Br + hydrogen atom ([H]) | 93.3 |
| N-H | C#CC1(Oc2ccc(O)c(C)c2)CC[N]CC1Br + hydrogen atom ([H]) | 96.9 |
| C-H | C#CC1(Oc2ccc(O)c(C)c2)CCNC[C]1Br + hydrogen atom ([H]) | 98.6 |